Relaxed molecules, calculated positions (Å). Atoms in the order of the SMILES, hydrogens last

**N#CC[C@@H](N)C(=O)NCBr**

Bonds of each atom but hydrogen, with their lengths:
N1: C2 1.156
C2: N1 1.156, C3 1.461
C3: C2 1.461, C4 1.534, H11 1.090, H12 1.086
C4: C3 1.534, N5 1.455, C6 1.528, H13 1.093
N5: C4 1.455, H14 1.011, H15 1.013
C6: C4 1.528, O7 1.214, N8 1.362
O7: C6 1.214
N8: C6 1.362, C9 1.410, H16 1.008
C9: N8 1.410, Br10 1.974, H17 1.082, H18 1.081
Br10: C9 1.974

Angles: N1–C2–C3 177°, C2–C3–C4 110°, C3–C4–N5 116°, C3–C4–C6 108°, N5–C4–C6 111°, C4–C6–O7 122°, C4–C6–N8 114°, O7–C6–N8 124°, C6–N8–C9 121°, N8–C9–Br10 112°

C4 [C@@H]: H13, N5, C6 clockwise seen from C3

| atom | x (Å) | y (Å) | z (Å) |
| --- | --- | --- | --- |
| N1 | -3.604 | -0.465 | -2.108 |
| C2 | -2.482 | -0.227 | -1.966 |
| C3 | -1.073 | 0.057 | -1.704 |
| C4 | -0.843 | 0.229 | -0.197 |
| N5 | -1.224 | -0.906 | 0.629 |
| C6 | 0.622 | 0.602 | 0.028 |
| O7 | 1.277 | 1.183 | -0.813 |
| N8 | 1.096 | 0.269 | 1.261 |
| C9 | 2.461 | 0.431 | 1.577 |
| Br10 | 3.534 | -1.160 | 1.115 |
| H11 | -0.467 | -0.767 | -2.082 |
| H12 | -0.767 | 0.954 | -2.235 |
| H13 | -1.428 | 1.087 | 0.143 |
| H14 | -2.231 | -0.991 | 0.670 |
| H15 | -0.870 | -1.770 | 0.237 |
| H16 | 0.506 | -0.335 | 1.812 |
| H17 | 2.883 | 1.238 | 0.993 |
| H18 | 2.610 | 0.567 | 2.639 |

**COC[C@@](N)(O)Cl**

Bonds of each atom but hydrogen, with their lengths:
C1: O2 1.411, H8 1.093, H9 1.085, H10 1.092
O2: C1 1.411, C3 1.402
C3: O2 1.402, C4 1.518, H11 1.094, H12 1.095
C4: C3 1.518, N5 1.411, O6 1.368, Cl7 1.878
N5: C4 1.411, H13 1.011, H14 1.010
O6: C4 1.368, H15 0.965
Cl7: C4 1.878

Angles: C1–O2–C3 112°, O2–C3–C4 107°, C3–C4–N5 112°, C3–C4–O6 112°, C3–C4–Cl7 106°, N5–C4–O6 108°, N5–C4–Cl7 111°, O6–C4–Cl7 108°

| atom | x (Å) | y (Å) | z (Å) |
| --- | --- | --- | --- |
| C1 | -0.004 | -1.984 | 1.360 |
| O2 | 0.457 | -0.737 | 0.886 |
| C3 | -0.325 | -0.256 | -0.174 |
| C4 | 0.232 | 1.100 | -0.569 |
| N5 | -0.606 | 1.753 | -1.497 |
| O6 | 0.391 | 1.920 | 0.514 |
| Cl7 | 1.925 | 0.764 | -1.309 |
| H8 | -1.034 | -1.911 | 1.718 |
| H9 | 0.644 | -2.274 | 2.181 |
| H10 | 0.047 | -2.740 | 0.573 |
| H11 | -0.306 | -0.939 | -1.029 |
| H12 | -1.360 | -0.097 | 0.146 |
| H13 | -0.304 | 2.712 | -1.605 |
| H14 | -0.563 | 1.300 | -2.399 |
| H15 | 0.803 | 1.386 | 1.204 |

**S=C(CCl)OCOc1ccccc1**

Bonds of each atom but hydrogen, with their lengths:
S1: C2 1.628
C2: S1 1.628, C3 1.502, O5 1.325
C3: C2 1.502, Cl4 1.784, H14 1.082, H15 1.087
Cl4: C3 1.784
O5: C2 1.325, C6 1.441
C6: O5 1.441, O7 1.374, H16 1.085, H17 1.091
O7: C6 1.374, C8 1.379
C8: O7 1.379, C9 1.388, C13 1.392
C9: C8 1.388, C10 1.394, H18 1.079
C10: C9 1.394, C11 1.388, H19 1.081
C11: C10 1.388, C12 1.392, H20 1.080
C12: C11 1.392, C13 1.386, H21 1.080
C13: C8 1.392, C12 1.386, H22 1.080

Angles: S1–C2–C3 123°, S1–C2–O5 126°, C3–C2–O5 110°, C2–C3–Cl4 110°, C2–O5–C6 117°, O5–C6–O7 108°, C6–O7–C8 118°, O7–C8–C9 124°, O7–C8–C13 115°, C9–C8–C13 121°, C8–C9–C10 119°, C9–C10–C11 121°, C10–C11–C12 119°, C11–C12–C13 120°, C8–C13–C12 120°

| atom | x (Å) | y (Å) | z (Å) |
| --- | --- | --- | --- |
| S1 | -1.881 | 3.568 | 0.704 |
| C2 | -0.467 | 2.799 | 0.951 |
| C3 | 0.432 | 3.076 | 2.122 |
| Cl4 | 0.472 | 1.658 | 3.203 |
| O5 | 0.065 | 1.864 | 0.178 |
| C6 | -0.710 | 1.416 | -0.951 |
| O7 | 0.042 | 0.493 | -1.636 |
| C8 | 0.123 | -0.782 | -1.117 |
| C9 | -0.243 | -1.119 | 0.179 |
| C10 | -0.114 | -2.444 | 0.591 |
| C11 | 0.383 | -3.414 | -0.269 |
| C12 | 0.754 | -3.055 | -1.562 |
| C13 | 0.625 | -1.743 | -1.990 |
| H14 | 0.057 | 3.917 | 2.690 |
| H15 | 1.449 | 3.251 | 1.782 |
| H16 | -0.885 | 2.261 | -1.609 |
| H17 | -1.651 | 1.010 | -0.577 |
| H18 | -0.590 | -0.374 | 0.878 |
| H19 | -0.395 | -2.709 | 1.601 |
| H20 | 0.486 | -4.436 | 0.065 |
| H21 | 1.144 | -3.799 | -2.241 |
| H22 | 0.902 | -1.444 | -2.990 |

**C=C(CO/C=C/C(C)C)OC(C)=O**

Bonds of each atom but hydrogen, with their lengths:
C1: C2 1.322, H14 1.078, H15 1.077
C2: C1 1.322, C3 1.500, O10 1.402
C3: C2 1.500, O4 1.408, H16 1.094, H17 1.091
O4: C3 1.408, C5 1.370
C5: O4 1.370, C6 1.332, H18 1.082
C6: C5 1.332, C7 1.501, H19 1.084
C7: C6 1.501, C8 1.526, C9 1.528, H20 1.095
C8: C7 1.526, H21 1.088, H22 1.091, H23 1.091
C9: C7 1.528, H24 1.090, H25 1.092, H26 1.089
O10: C2 1.402, C11 1.357
C11: O10 1.357, C12 1.497, O13 1.201
C12: C11 1.497, H27 1.083, H28 1.088, H29 1.088
O13: C11 1.201

Angles: C1–C2–C3 127°, C1–C2–O10 120°, C3–C2–O10 113°, C2–C3–O4 113°, C3–O4–C5 117°, O4–C5–C6 128°, C5–C6–C7 122°, C6–C7–C8 111°, C6–C7–C9 110°, C8–C7–C9 110°, C2–O10–C11 116°, O10–C11–C12 111°, O10–C11–O13 124°, C12–C11–O13 126°

C5=C6 E: O4 and C7 on opposite sides

| atom | x (Å) | y (Å) | z (Å) |
| --- | --- | --- | --- |
| C1 | -0.973 | -0.204 | 2.458 |
| C2 | -1.676 | -0.373 | 1.351 |
| C3 | -2.040 | 0.671 | 0.337 |
| O4 | -1.475 | 1.931 | 0.610 |
| C5 | -0.181 | 2.124 | 0.205 |
| C6 | 0.656 | 1.228 | -0.315 |
| C7 | 2.055 | 1.586 | -0.724 |
| C8 | 2.251 | 1.383 | -2.224 |
| C9 | 3.066 | 0.751 | 0.060 |
| O10 | -2.273 | -1.614 | 1.086 |
| C11 | -1.694 | -2.364 | 0.114 |
| C12 | -2.436 | -3.652 | -0.067 |
| O13 | -0.717 | -2.021 | -0.495 |
| H14 | -0.801 | -1.028 | 3.131 |
| H15 | -0.565 | 0.767 | 2.684 |
| H16 | -1.758 | 0.326 | -0.662 |
| H17 | -3.122 | 0.811 | 0.359 |
| H18 | 0.104 | 3.155 | 0.370 |
| H19 | 0.362 | 0.192 | -0.441 |
| H20 | 2.222 | 2.643 | -0.493 |
| H21 | 1.567 | 2.005 | -2.798 |
| H22 | 3.273 | 1.626 | -2.519 |
| H23 | 2.063 | 0.342 | -2.491 |
| H24 | 4.086 | 1.004 | -0.228 |
| H25 | 2.912 | -0.311 | -0.141 |
| H26 | 2.960 | 0.909 | 1.132 |
| H27 | -1.992 | -4.212 | -0.881 |
| H28 | -2.390 | -4.229 | 0.854 |
| H29 | -3.484 | -3.447 | -0.275 |

**[N-]=[N+]=N/C=C\CF**

Bonds of each atom but hydrogen, with their lengths:
N1: N2 1.131
N2: N1 1.131, N3 1.237
N3: N2 1.237, C4 1.413
C4: N3 1.413, C5 1.333, H8 1.083
C5: C4 1.333, C6 1.488, H9 1.080
C6: C5 1.488, F7 1.391, H10 1.088, H11 1.091
F7: C6 1.391

Angles: N1–N2–N3 173°, N2–N3–C4 115°, N3–C4–C5 121°, C4–C5–C6 124°, C5–C6–F7 109°

C4=C5 Z: N3 and C6 on the same side

| atom | x (Å) | y (Å) | z (Å) |
| --- | --- | --- | --- |
| N1 | 1.583 | -2.905 | 1.657 |
| N2 | 1.168 | -1.951 | 1.213 |
| N3 | 0.819 | -0.836 | 0.806 |
| C4 | -0.295 | -0.834 | -0.064 |
| C5 | -0.752 | 0.300 | -0.596 |
| C6 | -0.159 | 1.641 | -0.345 |
| F7 | 0.031 | 2.295 | -1.558 |
| H8 | -0.763 | -1.789 | -0.268 |
| H9 | -1.610 | 0.252 | -1.250 |
| H10 | 0.805 | 1.564 | 0.153 |
| H11 | -0.826 | 2.265 | 0.252 |

**C#Cc1ccc(OP(=O)(OC)OC)cc1**

Bonds of each atom but hydrogen, with their lengths:
C1: C2 1.208, H16 1.062
C2: C1 1.208, C3 1.429
C3: C2 1.429, C4 1.399, C15 1.397
C4: C3 1.399, C5 1.386, H17 1.080
C5: C4 1.386, C6 1.388, H18 1.080
C6: C5 1.388, O7 1.388, C14 1.389
O7: C6 1.388, P8 1.584
P8: O7 1.584, O9 1.457, O10 1.568, O12 1.565
O9: P8 1.457
O10: P8 1.568, C11 1.435
C11: O10 1.435, H19 1.088, H20 1.084, H21 1.088
O12: P8 1.565, C13 1.436
C13: O12 1.436, H22 1.088, H23 1.087, H24 1.083
C14: C6 1.389, C15 1.389, H25 1.080
C15: C3 1.397, C14 1.389, H26 1.080

Angles: C1–C2–C3 180°, C2–C3–C4 120°, C2–C3–C15 120°, C4–C3–C15 119°, C3–C4–C5 120°, C4–C5–C6 119°, C5–C6–O7 116°, C5–C6–C14 121°, O7–C6–C14 122°, C6–O7–P8 123°, O7–P8–O9 116°, O7–P8–O10 101°, O7–P8–O12 102°, O9–P8–O10 115°, O9–P8–O12 116°, O10–P8–O12 103°, P8–O10–C11 118°, P8–O12–C13 119°, C6–C14–C15 119°, C3–C15–C14 121°

| atom | x (Å) | y (Å) | z (Å) |
| --- | --- | --- | --- |
| C1 | -1.509 | -1.847 | 5.350 |
| C2 | -1.114 | -1.360 | 4.317 |
| C3 | -0.653 | -0.783 | 3.094 |
| C4 | 0.711 | -0.546 | 2.892 |
| C5 | 1.158 | 0.009 | 1.703 |
| C6 | 0.238 | 0.333 | 0.715 |
| O7 | 0.748 | 0.930 | -0.429 |
| P8 | 0.281 | 0.543 | -1.892 |
| O9 | -1.148 | 0.637 | -2.161 |
| O10 | 1.193 | 1.478 | -2.759 |
| C11 | 0.773 | 2.834 | -2.972 |
| O12 | 0.929 | -0.870 | -2.076 |
| C13 | 0.494 | -1.692 | -3.170 |
| C14 | -1.122 | 0.116 | 0.892 |
| C15 | -1.558 | -0.448 | 2.084 |
| H16 | -1.856 | -2.275 | 6.258 |
| H17 | 1.416 | -0.803 | 3.669 |
| H18 | 2.207 | 0.196 | 1.529 |
| H19 | -0.263 | 2.856 | -3.303 |
| H20 | 1.423 | 3.240 | -3.738 |
| H21 | 0.885 | 3.403 | -2.052 |
| H22 | 0.930 | -1.328 | -4.098 |
| H23 | -0.591 | -1.681 | -3.236 |
| H24 | 0.852 | -2.692 | -2.959 |
| H25 | -1.815 | 0.380 | 0.107 |
| H26 | -2.612 | -0.626 | 2.238 |